Geometry, calculated (isolated molecules, Å, at the energy minimum):

15
C4H6F2N2O
C -1.1091 -0.2984 -0.5044
H -1.3011 -2.4382 -0.1120
C -1.2964 -1.4833 0.4075
C 1.3038 1.3724 -0.2602
O 1.5833 2.4539 -0.7394
H 1.3595 1.8924 1.7011
H 0.9509 0.2251 1.4184
N 0.0626 -0.5333 -1.3268
C 1.0967 0.1890 -1.1803
H 1.9364 0.0051 -1.8446
N 1.2006 1.1312 1.0655
H -1.9766 -0.2543 -1.1614
H -1.0818 0.6072 0.1058
F -2.4484 -1.3488 1.1038
F -0.2804 -1.5202 1.3269
SMILES: NC(=O)/C=N\CC(F)F

10
C2H6OSi
Si 0.6310 0.1372 0.3743
H -0.3086 0.1094 -1.8915
C -0.1863 0.8681 -1.1198
H 0.7935 1.1137 1.4724
H -0.1352 -1.8687 1.9273
C -0.4612 -1.2844 1.0413
O -1.5201 -1.5701 0.5136
H 0.4022 1.6877 -1.5294
H 1.9600 -0.4371 0.0746
H -1.1753 1.2442 -0.8628
SMILES: C[SiH2]C=O